Computed reaction enthalpies from bond strengths (isolated molecules, 298.15 K, bond dissociation enthalpies in kJ/mol, from a machine-learned potential, ±2 kJ/mol)

NCCNC(=O)CC=O + CCl → CC(=O)NCCN + O=CCCl; broken C-C in NCCNC(=O)CC=O 334.9, C-Cl in CCl 349.7; formed C-C in CC(=O)NCCN 368.5, C-Cl in O=CCCl 312.3; ΔH 684.6 - 680.8 = 3.8 kJ/mol

NCCNC(=O)CCl + F → O=C(CCl)NCF + CN; broken C-C in NCCNC(=O)CCl 325.9, F-H in F 570.3; formed C-F in O=C(CCl)NCF 454.1, C-H in CN 387.8; ΔH 896.2 - 841.9 = 54.3 kJ/mol

NCCNC(=O)CF + CCl → CF + NCCNC(=O)CCl; broken F-C in NCCNC(=O)CF 454.7, C-Cl in CCl 349.7; formed F-C in CF 461.5, C-Cl in NCCNC(=O)CCl 336.4; ΔH 804.4 - 797.9 = 6.5 kJ/mol

NCCNC(=O)CN + OO → NO + NCC(=O)NCCO; broken N-C in NCCNC(=O)CN 364.7, O-O in OO 209.5; formed N-O in NO 265.9, C-O in NCC(=O)NCCO 406.8; ΔH 574.2 - 672.7 = -98.5 kJ/mol